Conformers, computed (gas phase, atoms numbered as in the SMILES, hydrogens last, ±0.4 kJ/mol)

NNc1ncc(B(O)O)c2cc(NO)nnc12

conformer,shape,energy above the lowest (kJ/mol)
1,H18-N1-N2-C3 -52°; N1-N2-C3-N4 -3°; C5-C6-B7-O8 -7°; C6-B7-O8-H22 -3°; C6-B7-O9-H23 -180°,0.0
2,H18-N1-N2-C3 -63°; N1-N2-C3-N4 3°; C5-C6-B7-O8 -176°; C6-B7-O8-H22 -180°; C6-B7-O9-H23 -179°,7.9
3,H18-N1-N2-C3 -54°; N1-N2-C3-N4 -1°; C5-C6-B7-O8 -15°; C6-B7-O8-H22 -5°; C6-B7-O9-H23 180°,12.3

NNc1ncc(C[C@H](Oc2ccc(O)cc2)[C@H]2CC[C@H](F)[C@H]2F)o1

conformer,shape,energy above the lowest (kJ/mol)
1,H25-N1-N2-C3 26°; N1-N2-C3-N4 15°; C5-C6-C7-C8 -124°; C6-C7-C8-O9 -161°; C7-C8-O9-C10 77°,0.0
2,H25-N1-N2-C3 88°; N1-N2-C3-N4 -16°; C5-C6-C7-C8 101°; C6-C7-C8-O9 -66°; C7-C8-O9-C10 117°,2.8
3,H25-N1-N2-C3 -79°; N1-N2-C3-N4 -160°; C5-C6-C7-C8 -104°; C6-C7-C8-O9 63°; C7-C8-O9-C10 70°,4.6
4,H25-N1-N2-C3 26°; N1-N2-C3-N4 15°; C5-C6-C7-C8 -95°; C6-C7-C8-O9 67°; C7-C8-O9-C10 68°,9.6
5,H25-N1-N2-C3 26°; N1-N2-C3-N4 15°; C5-C6-C7-C8 -123°; C6-C7-C8-O9 -151°; C7-C8-O9-C10 -82°,17.3